# Computed bonds broken and formed (isolated molecules, 298.15 K, bond dissociation enthalpies in kcal/mol, ±0.5 kcal/mol)

COc1nc(N(C)C)c[nH]1 + O (water) → COO (methyl hydroperoxide) + CN(C)c1c[nH]cn1: ΔH 67.6 kcal/mol
  broken: O-C in COc1nc(N(C)C)c[nH]1 109.8, O-H in O (water) 118.6
  formed: O-O in COO (methyl hydroperoxide) 44.1, C-H in CN(C)c1c[nH]cn1 116.7